# Computed bond strengths of OC=CC1CO1 (isolated molecules, 298.15 K, from a machine-learned potential, ±0.4 kcal/mol)

{"bond": "O-H", "radicals_formed": "[O]C=CC1CO1 + [H] (hydrogen atom)", "bond_dissociation_enthalpy_kcal_per_mol": 86.3}
{"bond": "C-H", "radicals_formed": "OC=C[C]1CO1 + [H] (hydrogen atom)", "bond_dissociation_enthalpy_kcal_per_mol": 95.6}
{"bond": "C-H", "radicals_formed": "OC=CC1[CH]O1 + [H] (hydrogen atom)", "bond_dissociation_enthalpy_kcal_per_mol": 104.8}
{"bond": "C-H", "radicals_formed": "O[C]=CC1CO1 + [H] (hydrogen atom)", "bond_dissociation_enthalpy_kcal_per_mol": 111.3}
{"bond": "C-C", "radicals_formed": "[CH]=CO + [CH]1CO1", "bond_dissociation_enthalpy_kcal_per_mol": 112.0}
{"bond": "C-O", "radicals_formed": "[OH] (hydroxyl radical) + [CH]=CC1CO1", "bond_dissociation_enthalpy_kcal_per_mol": 113.4}
{"bond": "C-H", "radicals_formed": "OC=[C]C1CO1 + [H] (hydrogen atom)", "bond_dissociation_enthalpy_kcal_per_mol": 113.5}